**Conformers (calculated, isolated molecules, atoms numbered as in the SMILES, hydrogens last, ±0.1 kcal/mol)**

**CO[C@@H]1C(=O)OC[C@@H]1CCl**

| conformer | shape | relative energy (kcal/mol) |
| --- | --- | --- |
| 1 | C1-O2-C3-C4 -77°; C7-C8-C9-Cl10 68° | 0.00 |
| 2 | C1-O2-C3-C4 -72°; C7-C8-C9-Cl10 62° | 0.09 |
| 3 | C1-O2-C3-C4 -76°; C7-C8-C9-Cl10 177° | 0.17 |
| 4 | C1-O2-C3-C4 -165°; C7-C8-C9-Cl10 68° | 1.95 |

**CO[C@@H]1C(=O)OC[C@H]1Cc1ccccc1**

| conformer | shape | relative energy (kcal/mol) |
| --- | --- | --- |
| 1 | C1-O2-C3-C4 -77°; C7-C8-C9-C10 62°; C8-C9-C10-C11 88° | 0.00 |
| 2 | C1-O2-C3-C4 -78°; C7-C8-C9-C10 -63°; C8-C9-C10-C11 104° | 0.03 |
| 3 | C1-O2-C3-C4 -73°; C7-C8-C9-C10 -65°; C8-C9-C10-C11 -75° | 0.39 |
| 4 | C1-O2-C3-C4 -74°; C7-C8-C9-C10 176°; C8-C9-C10-C11 71° | 0.42 |
| 5 | C1-O2-C3-C4 -84°; C7-C8-C9-C10 174°; C8-C9-C10-C11 76° | 1.16 |